## Bonds broken and formed, calculated (gas phase, 298.15 K, bond dissociation enthalpies in kcal/mol, machine-learned potential, ±0.6 kcal/mol)

COC(=O)C(NC(C)=O)c1ccccc1 + ClCl -> Cl + COC(=O)C(Cl)(NC(C)=O)c1ccccc1: ΔH -23.2 kcal/mol
  broken: H-C in COC(=O)C(NC(C)=O)c1ccccc1 83.8, Cl-Cl in ClCl 57.8
  formed: H-Cl in Cl 103.0, C-Cl in COC(=O)C(Cl)(NC(C)=O)c1ccccc1 61.8